## Calculated conformers (isolated molecules, atoms numbered as in the SMILES, hydrogens last, ±0.1 kcal/mol)

### C=C[C@H]1CC[C@H](c2ccco2)C1=O

conformer: shape, ΔE (kcal/mol)
- 1: C1-C2-C3-C4 13°; C5-C6-C7-C8 126°, 0.00
- 2: C1-C2-C3-C4 13°; C5-C6-C7-C8 -127°, 0.16
- 3: C1-C2-C3-C4 119°; C5-C6-C7-C8 128°, 0.60
- 4: C1-C2-C3-C4 120°; C5-C6-C7-C8 -125°, 0.76
- 5: C1-C2-C3-C4 3°; C5-C6-C7-C8 -129°, 1.10

### C=C[C@H]1CC[C@@H](c2ccco2)C1=O

- 1: C1-C2-C3-C4 12°; C5-C6-C7-C8 125°, 0.00
- 2: C1-C2-C3-C4 12°; C5-C6-C7-C8 130°, 0.00
- 3: C1-C2-C3-C4 122°; C5-C6-C7-C8 132°, 0.41
- 4: C1-C2-C3-C4 4°; C5-C6-C7-C8 -128°, 0.66

### C=C[C@H]1CC[C@H](c2ccncc2)C1=O

- 1: C1-C2-C3-C4 13°; C5-C6-C7-C8 0°, 0.00
- 2: C1-C2-C3-C4 125°; C5-C6-C7-C8 3°, 0.63
- 3: C1-C2-C3-C4 124°; C5-C6-C7-C8 111°, 0.83
- 4: C1-C2-C3-C4 2°; C5-C6-C7-C8 -6°, 1.14
- 5: C1-C2-C3-C4 -127°; C5-C6-C7-C8 179°, 1.53

### C=CC[C@H]1CC[C@H](C#N)C1=O

- 1: C1-C2-C3-C4 114°; C2-C3-C4-C5 -61°, 0.00
- 2: C1-C2-C3-C4 -117°; C2-C3-C4-C5 65°, 0.02
- 3: C1-C2-C3-C4 -101°; C2-C3-C4-C5 -53°, 0.39
- 4: C1-C2-C3-C4 115°; C2-C3-C4-C5 63°, 0.51
- 5: C1-C2-C3-C4 7°; C2-C3-C4-C5 72°, 0.73

### C=CC[C@H]1CC[C@@H](C#N)C1=O

- 1: C1-C2-C3-C4 119°; C2-C3-C4-C5 -59°, 0.00
- 2: C1-C2-C3-C4 -117°; C2-C3-C4-C5 65°, 0.03
- 3: C1-C2-C3-C4 115°; C2-C3-C4-C5 63°, 0.51
- 4: C1-C2-C3-C4 -100°; C2-C3-C4-C5 -54°, 0.63
- 5: C1-C2-C3-C4 -103°; C2-C3-C4-C5 -54°, 0.92

### C=CC[C@H]1CC[C@H](C(F)(F)F)C1=O

- 1: C1-C2-C3-C4 -118°; C2-C3-C4-C5 66°; C6-C7-C8-F9 54°, 0.00
- 2: C1-C2-C3-C4 113°; C2-C3-C4-C5 -60°; C6-C7-C8-F9 -65°, 0.04
- 3: C1-C2-C3-C4 116°; C2-C3-C4-C5 62°; C6-C7-C8-F9 54°, 0.49
- 4: C1-C2-C3-C4 -101°; C2-C3-C4-C5 -53°; C6-C7-C8-F9 -65°, 0.51
- 5: C1-C2-C3-C4 4°; C2-C3-C4-C5 73°; C6-C7-C8-F9 174°, 0.67